**Electron affinities of radicals (computed, isolated molecules, 298.15 K, ±0.5 kcal/mol)**

radical: anion | electron affinity (kcal/mol)
O=C(O)[CH]OC(=O)CN[N+](=O)[O-]: O=C(O)[CH-]OC(=O)CN[N+](=O)[O-] | 55.5
O=C(O)COC(=O)[CH]N[N+](=O)[O-]: O=C(O)COC(=O)[CH-]N[N+](=O)[O-] | 68.5
CCC(Cl)CC([O])=O: CCC(Cl)CC(=O)[O-] | 87.3
[O]C(=O)COC(=O)CN[N+](=O)[O-]: O=C([O-])COC(=O)CN[N+](=O)[O-] | 98.8